Relaxed molecules, computed positions (pm). Atoms in the order of the SMILES, hydrogens last

## C#CCC/C(=N\C)c1ccccc1

atom x y z
C1 177.0 -113.6 408.3
C2 104.0 -72.9 321.5
C3 19.4 -22.4 213.7
C4 102.4 37.3 98.9
C5 13.2 86.1 -12.8
N6 -27.5 206.7 -24.9
C7 14.5 306.2 72.2
C8 -33.6 -12.9 -114.0
C9 -112.1 30.2 -221.6
C10 -157.6 -60.0 -316.5
C11 -126.2 -195.4 -305.7
C12 -48.7 -239.3 -199.4
C13 -2.4 -148.6 -104.3
H14 240.1 -149.9 485.4
H15 -48.5 53.4 253.1
H16 -43.3 -103.4 175.9
H17 162.3 119.3 137.4
H18 171.9 -37.9 62.0
H19 4.1 272.8 175.7
H20 118.9 334.0 56.1
H21 -46.1 395.3 58.8
H22 -136.1 135.3 -228.5
H23 -217.7 -24.9 -399.2
H24 -162.0 -265.6 -379.5
H25 -23.7 -344.0 -189.9
H26 57.8 -185.8 -22.6

Bonds of each atom but hydrogen, with their lengths:
C1: C2 120.5, H14 106.0
C2: C1 120.5, C3 146.0
C3: C2 146.0, C4 153.7, H15 109.1, H16 109.2
C4: C3 153.7, C5 151.0, H17 108.6, H18 108.8
C5: C4 151.0, N6 127.9, C8 149.1
N6: C5 127.9, C7 145.2
C7: N6 145.2, H19 109.3, H20 109.2, H21 108.6
C8: C5 149.1, C9 140.0, C13 139.6
C9: C8 140.0, C10 138.6, H22 108.0
C10: C9 138.6, C11 139.4, H23 108.1
C11: C10 139.4, C12 138.7, H24 108.0
C12: C11 138.7, C13 139.3, H25 108.1
C13: C8 139.6, C12 139.3, H26 108.1

C5=N6 E: C8 and C7 on opposite sides

## CN(C)[C@@H]1C(=O)NC(=O)[C@H]1[S@](C)=O

atom x y z
C1 -63.0 -207.9 -40.9
N2 36.4 -118.5 17.0
C3 100.3 -180.2 132.9
C4 -15.8 13.3 46.9
C5 -150.0 16.9 121.0
O6 -182.8 -49.1 216.3
N7 -230.2 110.6 57.8
C8 -175.4 165.7 -56.5
O9 -227.6 248.0 -126.9
C10 -39.4 100.7 -76.2
S11 87.0 232.5 -92.0
C12 220.4 122.5 -141.0
O13 116.8 275.2 46.8
H14 -141.1 -236.4 30.7
H15 -110.3 -160.8 -127.1
H16 -13.1 -298.2 -75.4
H17 177.4 -113.4 171.3
H18 147.7 -272.9 101.2
H19 29.7 -202.3 213.5
H20 55.3 65.5 112.0
H21 -322.1 135.2 90.9
H22 -39.7 44.8 -169.7
H23 201.4 86.4 -242.0
H24 227.6 39.4 -71.2
H25 310.7 183.0 -139.2

Bonds of each atom but hydrogen, with their lengths:
C1: N2 145.7, H14 109.7, H15 109.0, H16 108.8
N2: C1 145.7, C3 146.0, C4 144.9
C3: N2 146.0, H17 109.0, H18 108.8, H19 109.4
C4: N2 144.9, C5 153.3, C10 152.8, H20 109.6
C5: C4 153.3, O6 120.5, N7 138.6
O6: C5 120.5
N7: C5 138.6, C8 138.2, H21 100.7
C8: N7 138.2, O9 120.2, C10 152.0
O9: C8 120.2
C10: C4 152.8, C8 152.0, S11 183.3, H22 108.9
S11: C10 183.3, C12 179.7, O13 148.2
C12: S11 179.7, H23 108.9, H24 108.8, H25 108.7
O13: S11 148.2

## C=C(CO/C=C\[C@@H]1CO1)Oc1ccccc1

atom x y z
C1 -37.3 -118.1 237.9
C2 -108.8 -97.6 127.3
C3 -239.8 -25.4 124.4
O4 -234.2 90.5 42.2
C5 -150.7 187.4 88.6
C6 -105.1 285.1 10.2
C7 -136.1 296.4 -133.1
C8 -46.6 368.0 -224.2
O9 -167.6 429.0 -179.9
O10 -74.4 -138.0 1.4
C11 56.7 -177.6 -18.5
C12 156.9 -81.7 -24.3
C13 287.4 -122.0 -49.7
C14 316.7 -256.8 -69.5
C15 215.0 -351.3 -64.0
C16 84.0 -312.1 -38.1
H17 -74.6 -80.5 331.9
H18 56.7 -171.1 236.9
H19 -316.7 -88.3 80.1
H20 -269.1 1.2 226.1
H21 -125.0 181.5 193.8
H22 -43.9 362.1 55.0
H23 -199.6 219.1 -174.3
H24 44.0 412.3 -184.7
H25 -44.4 340.7 -329.0
H26 131.6 22.4 -9.0
H27 366.1 -48.2 -54.6
H28 418.2 -287.6 -89.6
H29 237.3 -455.9 -79.9
H30 3.4 -383.8 -33.4

Bonds of each atom but hydrogen, with their lengths:
C1: C2 133.3, H17 107.9, H18 107.9
C2: C1 133.3, C3 149.6, O10 136.6
C3: C2 149.6, O4 142.2, H19 108.8, H20 109.1
O4: C3 142.2, C5 136.1
C5: O4 136.1, C6 133.3, H21 108.5
C6: C5 133.3, C7 147.0, H22 108.1
C7: C6 147.0, C8 146.4, O9 144.1, H23 108.2
C8: C7 146.4, O9 142.6, H24 108.3, H25 108.3
O9: C7 144.1, C8 142.6
O10: C2 136.6, C11 138.4
C11: O10 138.4, C12 138.8, C16 138.6
C12: C11 138.8, C13 138.9, H26 108.2
C13: C12 138.9, C14 139.4, H27 108.0
C14: C13 139.4, C15 138.9, H28 108.0
C15: C14 138.9, C16 139.2, H29 108.1
C16: C11 138.6, C15 139.2, H30 108.0

C5=C6 Z: O4 and C7 on the same side